Tautomers (calculated, isolated molecules, 298.15 K, ±0.02 eV)

tautomer A: tautomer B; ΔH (A to B) (eV); ΔG (A to B) (eV)
FC(F)(F)c1cnc(S)cn1: FC(F)(F)c1c[nH]c(=S)cn1; 0.094; 0.108
Fc1cnc(S)cn1: FC1=NCC(=S)N=C1; 1.064; 1.061
Fc1cnc(S)cn1: Fc1c[nH]c(=S)cn1; 0.269; 0.287
N#Cc1cnc(Cc2ccccc2)cn1: N#CC1=CNC(=Cc2ccccc2)C=N1; 0.578; 0.579
N#Cc1cnc(N)cn1: N#Cc1c[nH]c(=N)cn1; 0.610; 0.613
N#Cc1cnc(S)cn1: N#Cc1c[nH]c(=S)cn1; 0.118; 0.132
NC(=O)c1cnc(C(=O)O)cn1: N=C(O)c1cnc(C(=O)O)cn1; 0.583; 0.595
NC(=O)c1cnc(C2CC2)cn1: N=C(O)c1cnc(C2CC2)cn1; 0.517; 0.542
NC(=O)c1cnc(C2CC2)cn1: NC(=O)C1=CNC(=C2CC2)C=N1; 1.285; 1.246
NC(=O)c1cnc(C2CC2)cn1: NC(O)=c1cnc(=C2CC2)cn1; 1.913; 1.907
NC(=O)c1cnc(C2CC2)cn1: NC(=O)C1C=NC(=C2CC2)C=N1; 1.652; 1.634
NC(=O)c1cnc(Cc2ccccc2)cn1: N=C(O)C1C=NC(=Cc2ccccc2)C=N1; 1.569; 1.582
NC(=O)c1cnc(Cc2ccccc2)cn1: NC(=O)C1=CNC(=Cc2ccccc2)C=N1; 0.572; 0.571
NC(=O)c1cnc(Cc2ccccc2)cn1: N=C(O)C1=CNC(=Cc2ccccc2)C=N1; 1.142; 1.159
NC(=O)c1cnc(Cc2ccccc2)cn1: N=C(O)c1cnc(Cc2ccccc2)cn1; 0.526; 0.549